# Computed conformers (gas phase, atoms numbered as in the SMILES, hydrogens last, ±0.4 kJ/mol)

## CC(=O)O/C=C(/O)Cc1ccncc1

{"conformer": "1", "shape": "C1-C2-O4-C5 -179°; C2-O4-C5-C6 -176°; C5-C6-O7-H19 5°; C5-C6-C8-C9 -103°; C6-C8-C9-C10 -92°", "delta_e_kj_per_mol": 0.0}
{"conformer": "2", "shape": "C1-C2-O4-C5 -180°; C2-O4-C5-C6 175°; C5-C6-O7-H19 -5°; C5-C6-C8-C9 105°; C6-C8-C9-C10 84°", "delta_e_kj_per_mol": 0.0}
{"conformer": "3", "shape": "C1-C2-O4-C5 179°; C2-O4-C5-C6 176°; C5-C6-O7-H19 -5°; C5-C6-C8-C9 102°; C6-C8-C9-C10 -96°", "delta_e_kj_per_mol": 0.0}
{"conformer": "4", "shape": "C1-C2-O4-C5 180°; C2-O4-C5-C6 -174°; C5-C6-O7-H19 4°; C5-C6-C8-C9 -106°; C6-C8-C9-C10 69°", "delta_e_kj_per_mol": 0.1}
{"conformer": "5", "shape": "C1-C2-O4-C5 -178°; C2-O4-C5-C6 -174°; C5-C6-O7-H19 -6°; C5-C6-C8-C9 100°; C6-C8-C9-C10 -97°", "delta_e_kj_per_mol": 0.5}

## CC(=O)OC/C(O)=C/B(O)O

{"conformer": "1", "shape": "C1-C2-O4-C5 -178°; C2-O4-C5-C6 87°; O4-C5-C6-O7 73°; C5-C6-O7-H17 -179°; C6-C8-B9-O10 -180°; hydrogen bond O7-H···O11 1.86 Å", "delta_e_kj_per_mol": 0.0}
{"conformer": "2", "shape": "C1-C2-O4-C5 -179°; C2-O4-C5-C6 87°; O4-C5-C6-O7 76°; C5-C6-O7-H17 -179°; C6-C8-B9-O10 1°; hydrogen bond O7-H···O10 1.86 Å", "delta_e_kj_per_mol": 1.2}
{"conformer": "3", "shape": "C1-C2-O4-C5 -180°; C2-O4-C5-C6 172°; O4-C5-C6-O7 -64°; C5-C6-O7-H17 -179°; C6-C8-B9-O10 0°; hydrogen bond O7-H···O10 1.87 Å", "delta_e_kj_per_mol": 14.6}
{"conformer": "4", "shape": "C1-C2-O4-C5 -177°; C2-O4-C5-C6 177°; O4-C5-C6-O7 -64°; C5-C6-O7-H17 -180°; C6-C8-B9-O10 0°; hydrogen bond O7-H···O10 1.87 Å", "delta_e_kj_per_mol": 14.9}
{"conformer": "5", "shape": "C1-C2-O4-C5 -178°; C2-O4-C5-C6 71°; O4-C5-C6-O7 37°; C5-C6-O7-H17 178°; C6-C8-B9-O10 -1°; hydrogen bond O7-H···O10 1.86 Å", "delta_e_kj_per_mol": 17.9}

## CC(=O)OC/C(O)=C\B(O)O

{"conformer": "1", "shape": "C1-C2-O4-C5 175°; C2-O4-C5-C6 83°; O4-C5-C6-O7 -69°; C5-C6-O7-H17 2°; C6-C8-B9-O10 2°; hydrogen bond O7-H···O3 1.84 Å", "delta_e_kj_per_mol": 0.0}
{"conformer": "2", "shape": "C1-C2-O4-C5 -178°; C2-O4-C5-C6 88°; O4-C5-C6-O7 32°; C5-C6-O7-H17 -9°; C6-C8-B9-O10 -10°", "delta_e_kj_per_mol": 14.5}
{"conformer": "3", "shape": "C1-C2-O4-C5 -177°; C2-O4-C5-C6 -167°; O4-C5-C6-O7 105°; C5-C6-O7-H17 -179°; C6-C8-B9-O10 30°", "delta_e_kj_per_mol": 25.6}
{"conformer": "4", "shape": "C1-C2-O4-C5 -178°; C2-O4-C5-C6 -172°; O4-C5-C6-O7 32°; C5-C6-O7-H17 -16°; C6-C8-B9-O10 179°", "delta_e_kj_per_mol": 25.7}

## CC(=O)OC/C(O)=C/C(F)(F)F

{"conformer": "1", "shape": "C1-C2-O4-C5 180°; C2-O4-C5-C6 180°; O4-C5-C6-O7 180°; C5-C6-O7-H18 180°; C6-C8-C9-F10 121°", "delta_e_kj_per_mol": 0.0}
{"conformer": "2", "shape": "C1-C2-O4-C5 -178°; C2-O4-C5-C6 91°; O4-C5-C6-O7 -178°; C5-C6-O7-H18 -179°; C6-C8-C9-F10 -2°", "delta_e_kj_per_mol": 0.7}
{"conformer": "3", "shape": "C1-C2-O4-C5 -173°; C2-O4-C5-C6 -82°; O4-C5-C6-O7 71°; C5-C6-O7-H18 -5°; C6-C8-C9-F10 -123°; hydrogen bond O7-H···O3 1.84 Å", "delta_e_kj_per_mol": 1.0}
{"conformer": "4", "shape": "C1-C2-O4-C5 -179°; C2-O4-C5-C6 87°; O4-C5-C6-O7 71°; C5-C6-O7-H18 -178°; C6-C8-C9-F10 118°", "delta_e_kj_per_mol": 2.6}
{"conformer": "5", "shape": "C1-C2-O4-C5 -180°; C2-O4-C5-C6 -177°; O4-C5-C6-O7 66°; C5-C6-O7-H18 -179°; C6-C8-C9-F10 -1°", "delta_e_kj_per_mol": 4.3}

## CC(=O)OC/C(O)=C\C(F)(F)F

{"conformer": "1", "shape": "C1-C2-O4-C5 171°; C2-O4-C5-C6 82°; O4-C5-C6-O7 -73°; C5-C6-O7-H18 7°; C6-C8-C9-F10 66°; hydrogen bond O7-H···O3 1.82 Å", "delta_e_kj_per_mol": 0.0}
{"conformer": "2", "shape": "C1-C2-O4-C5 -180°; C2-O4-C5-C6 176°; O4-C5-C6-O7 -33°; C5-C6-O7-H18 16°; C6-C8-C9-F10 49°", "delta_e_kj_per_mol": 13.1}
{"conformer": "3", "shape": "C1-C2-O4-C5 -180°; C2-O4-C5-C6 180°; O4-C5-C6-O7 -3°; C5-C6-O7-H18 2°; C6-C8-C9-F10 123°", "delta_e_kj_per_mol": 14.6}
{"conformer": "4", "shape": "C1-C2-O4-C5 -179°; C2-O4-C5-C6 89°; O4-C5-C6-O7 25°; C5-C6-O7-H18 -7°; C6-C8-C9-F10 -27°", "delta_e_kj_per_mol": 16.2}
{"conformer": "5", "shape": "C1-C2-O4-C5 180°; C2-O4-C5-C6 -175°; O4-C5-C6-O7 70°; C5-C6-O7-H18 -178°; C6-C8-C9-F10 -68°", "delta_e_kj_per_mol": 18.7}

## CC(=O)OC/C(O)=C/C1CCC1

{"conformer": "1", "shape": "C1-C2-O4-C5 -175°; C2-O4-C5-C6 -82°; O4-C5-C6-O7 72°; C5-C6-O7-H18 -5°; C6-C8-C9-C10 128°; hydrogen bond O7-H···O3 1.87 Å", "delta_e_kj_per_mol": 0.0}
{"conformer": "2", "shape": "C1-C2-O4-C5 -174°; C2-O4-C5-C6 -81°; O4-C5-C6-O7 73°; C5-C6-O7-H18 -7°; C6-C8-C9-C10 133°; hydrogen bond O7-H···O3 1.87 Å", "delta_e_kj_per_mol": 0.1}
{"conformer": "3", "shape": "C1-C2-O4-C5 -176°; C2-O4-C5-C6 -81°; O4-C5-C6-O7 73°; C5-C6-O7-H18 -7°; C6-C8-C9-C10 -54°; hydrogen bond O7-H···O3 1.85 Å", "delta_e_kj_per_mol": 5.0}
{"conformer": "4", "shape": "C1-C2-O4-C5 -174°; C2-O4-C5-C6 -81°; O4-C5-C6-O7 73°; C5-C6-O7-H18 -8°; C6-C8-C9-C10 83°; hydrogen bond O7-H···O3 1.87 Å", "delta_e_kj_per_mol": 8.0}
{"conformer": "5", "shape": "C1-C2-O4-C5 178°; C2-O4-C5-C6 -178°; O4-C5-C6-O7 49°; C5-C6-O7-H18 -26°; C6-C8-C9-C10 121°", "delta_e_kj_per_mol": 12.8}